Conformers, computed (isolated molecules, atoms numbered as in the SMILES, hydrogens last, ±0.1 kcal/mol)

**c1ncc2cncc(/N=N/c3c[nH]cn3)c2n1**

conformer	shape	ΔE (kcal/mol)
1	C7-C8-N9-N10 32°; N9-N10-C11-C12 -2°	0.00
2	C7-C8-N9-N10 38°; N9-N10-C11-C12 -176°	1.10
3	C7-C8-N9-N10 -136°; N9-N10-C11-C12 -179°	1.98

**c1ncc2nc(CCC[C@@]34CCC[C@H]3OCC4)ncc2n1**

conformer	shape	ΔE (kcal/mol)
1	N5-C6-C7-C8 -119°; C6-C7-C8-C9 62°; C7-C8-C9-C10 -170°; C8-C9-C10-C11 77°	0.00
2	N5-C6-C7-C8 117°; C6-C7-C8-C9 -61°; C7-C8-C9-C10 178°; C8-C9-C10-C11 75°	0.09
3	N5-C6-C7-C8 -100°; C6-C7-C8-C9 -177°; C7-C8-C9-C10 -171°; C8-C9-C10-C11 79°	0.56
4	N5-C6-C7-C8 94°; C6-C7-C8-C9 180°; C7-C8-C9-C10 -180°; C8-C9-C10-C11 76°	0.63
5	N5-C6-C7-C8 122°; C6-C7-C8-C9 -66°; C7-C8-C9-C10 -63°; C8-C9-C10-C11 96°	1.08

**c1ncc2ncc(/N=N/[C@@H]3CCN[C@@H]4CCSC[C@@H]34)nc2n1**

conformer	shape	ΔE (kcal/mol)
1	C6-C7-N8-N9 -34°; N8-N9-C10-C11 -114°; N9 on C10 equatorial; C15 on C14 equatorial; C18 on C19 equatorial; N13 on C14 equatorial; C10 on C19 equatorial	0.00
2	C6-C7-N8-N9 32°; N8-N9-C10-C11 -112°; N9 on C10 equatorial; C15 on C14 equatorial; C18 on C19 equatorial; N13 on C14 equatorial; C10 on C19 equatorial	0.00
3	C6-C7-N8-N9 -33°; N8-N9-C10-C11 -113°; N9 on C10 equatorial; C15 on C14 equatorial; C18 on C19 equatorial; N13 on C14 equatorial; C10 on C19 equatorial	0.57

**c1ncc2ncc(/N=N/[C@@H]3CCN[C@H]4CCSC[C@H]43)nc2n1**

conformer	shape	ΔE (kcal/mol)
1	C6-C7-N8-N9 -40°; N8-N9-C10-C11 -143°	0.00
2	C6-C7-N8-N9 31°; N8-N9-C10-C11 -117°	0.25
3	C6-C7-N8-N9 7°; N8-N9-C10-C11 -120°	0.40
4	C6-C7-N8-N9 137°; N8-N9-C10-C11 -125°	0.75
5	C6-C7-N8-N9 129°; N8-N9-C10-C11 -119°	1.35

**c1ncc2nnc3c(c2n1)CCCC3**

conformer	shape	ΔE (kcal/mol)
1	differs in other angles	0.00
2	differs in other angles	3.57

**c1ncc2nnncc2c1S[C@@H]1CCCCNCC1**

conformer	shape	ΔE (kcal/mol)
1	C9-C10-S11-C12 70°; C10-S11-C12-C13 -172°	0.00
2	C9-C10-S11-C12 72°; C10-S11-C12-C13 -168°	0.03
3	C9-C10-S11-C12 -73°; C10-S11-C12-C13 -54°	0.47
4	C9-C10-S11-C12 92°; C10-S11-C12-C13 62°	1.23
5	C9-C10-S11-C12 -97°; C10-S11-C12-C13 59°	1.48